## Electron affinities of radicals (calculated, gas phase, 298.15 K, ±0.02 eV)

radical,anion,electron affinity (eV)
C=C(C)C1C=C[N]C=C1,C=C(C)C1C=C[N-]C=C1,1.542
CC(C)C1C=C[N]C=C1,CC(C)C1C=C[N-]C=C1,1.449
CC1C=C[N]C=C1,CC1C=C[N-]C=C1,1.382
CCC1C=C[N]C=C1,CCC1C=C[N-]C=C1,1.416
COC1C=C[N]C=C1,COC1C=C[N-]C=C1,2.027
COCC1C=C[N]C=C1,COCC1C=C[N-]C=C1,1.455